Calculated bonds broken and formed (gas phase, 298.15 K, bond dissociation enthalpies in kcal/mol, ±0.4 kcal/mol)

C=C(C)CO[SiH3] + hydrogen, [H][H] -> CO[SiH3] + propene, C=CC
Broken: C-C in C=C(C)CO[SiH3] 96.1, H-H in hydrogen, [H][H] 104.1
Formed: C-H in CO[SiH3] 96.8, C-H in propene, C=CC 107.6
ΔH = 200.2 - 204.4 = -4.2 kcal/mol

CC(Br)C(F)(F)F + chloromethane, CCl -> fluoromethane, CF + CC(Br)C(F)(F)Cl
Broken: F-C in CC(Br)C(F)(F)F 123.9, C-Cl in chloromethane, CCl 83.6
Formed: F-C in fluoromethane, CF 110.3, C-Cl in CC(Br)C(F)(F)Cl 83.0
ΔH = 207.5 - 193.3 = 14.2 kcal/mol